## Electron affinities of radicals (computed, gas phase, 298.15 K, ±0.4 kcal/mol)

radical: anion | electron affinity (kcal/mol)
- FC=C=C[S]: FC=C=C[S-] | 62.2